Calculated enthalpies of isomers (isolated molecules, 298.15 K, from a machine-learned potential, ±0.3 kcal/mol):

**C14H17ClO**

isomer: relative enthalpy (kcal/mol)
C=C[C@H](O/C=C\C(C)C)c1ccc(Cl)cc1: 0.0
C=C[C@H](O/C=C/C(C)C)c1ccc(Cl)cc1: 0.1

**C14H26OSSi**

CO[C@]12CCC[C@H]1[C@@]1([Si](C)(C)C)SCCC[C@@H]21: 0.0
CO[C@]12CCC[C@H]1[C@]1([Si](C)(C)C)SCCC[C@H]21: 3.2
CO[C@]12CCC[C@H]1[C@@]1([Si](C)(C)C)SCCC[C@H]21: 11.9
CO[C@]12CCC[C@H]1[C@]1([Si](C)(C)C)SCCC[C@@H]21: 17.3